## Effects of one substituent, computed (gas phase, 298.15 K, machine-learned potential, ±2 kJ/mol)

### Deprotonation enthalpy

substituent: molecule, product, deprotonation enthalpy (kJ/mol)
- nitro: CS(=O)(=O)CNc1cccc([N+](=O)[O-])c1, CS(=O)(=O)C[N-]c1cccc([N+](=O)[O-])c1, 1411.3
- formyl: CS(=O)(=O)CNc1cccc(C=O)c1, CS(=O)(=O)C[N-]c1cccc(C=O)c1, 1426.9
- carboxy: CS(=O)(=O)CNc1cccc(C(=O)O)c1, CS(=O)(=O)C[N-]c1cccc(C(=O)O)c1, 1430.5
- bromo: CS(=O)(=O)CNc1cccc(Br)c1, CS(=O)(=O)C[N-]c1cccc(Br)c1, 1431.6
- acetyl: CC(=O)c1cccc(NCS(C)(=O)=O)c1, CC(=O)c1cccc([N-]CS(C)(=O)=O)c1, 1432.3
- acetamido: CC(=O)Nc1cccc(NCS(C)(=O)=O)c1, CC(=O)Nc1cccc([N-]CS(C)(=O)=O)c1, 1436.4
- methoxycarbonyl: COC(=O)c1cccc(NCS(C)(=O)=O)c1, COC(=O)c1cccc([N-]CS(C)(=O)=O)c1, 1438.0
- acetoxy: CC(=O)Oc1cccc(NCS(C)(=O)=O)c1, CC(=O)Oc1cccc([N-]CS(C)(=O)=O)c1, 1439.8
- mercapto: CS(=O)(=O)CNc1cccc(S)c1, CS(=O)(=O)C[N-]c1cccc(S)c1, 1440.0
- methylthio: CSc1cccc(NCS(C)(=O)=O)c1, CSc1cccc([N-]CS(C)(=O)=O)c1, 1443.1
- phenyl: CS(=O)(=O)CNc1cccc(-c2ccccc2)c1, CS(=O)(=O)C[N-]c1cccc(-c2ccccc2)c1, 1445.1
- aminomethyl: CS(=O)(=O)CNc1cccc(CN)c1, CS(=O)(=O)C[N-]c1cccc(CN)c1, 1446.4
- hydroxy: CS(=O)(=O)CNc1cccc(O)c1, CS(=O)(=O)C[N-]c1cccc(O)c1, 1447.8
- vinyl: C=Cc1cccc(NCS(C)(=O)=O)c1, C=Cc1cccc([N-]CS(C)(=O)=O)c1, 1449.1
- tert-butyl: CC(C)(C)c1cccc(NCS(C)(=O)=O)c1, CC(C)(C)c1cccc([N-]CS(C)(=O)=O)c1, 1454.9
- cyclopropyl: CS(=O)(=O)CNc1cccc(C2CC2)c1, CS(=O)(=O)C[N-]c1cccc(C2CC2)c1, 1458.1
- ethyl: CCc1cccc(NCS(C)(=O)=O)c1, CCc1cccc([N-]CS(C)(=O)=O)c1, 1458.7
- methyl: Cc1cccc(NCS(C)(=O)=O)c1, Cc1cccc([N-]CS(C)(=O)=O)c1, 1460.3
- amino: CS(=O)(=O)CNc1cccc(N)c1, CS(=O)(=O)C[N-]c1cccc(N)c1, 1461.3
- dimethylamino: CN(C)c1cccc(NCS(C)(=O)=O)c1, CN(C)c1cccc([N-]CS(C)(=O)=O)c1, 1461.3

### Oxidation of the C(=O)-H group with hydrogen peroxide with OO

substituent: molecule, product, reaction enthalpy (kJ/mol)
- H: COCN(C)C=O, COCN(C)C(=O)O + O, -342.7
- ethyl: CCCN(C=O)COC, CCCN(COC)C(=O)O + O, -342.6
- methylsulfonyl: COCN(C=O)CS(C)(=O)=O, COCN(CS(C)(=O)=O)C(=O)O + O, -342.4
- 2-furyl: COCN(C=O)Cc1ccco1, COCN(Cc1ccco1)C(=O)O + O, -342.4
- trimethylsilyl: COCN(C=O)C[Si](C)(C)C, COCN(C[Si](C)(C)C)C(=O)O + O, -342.2
- cyclopropyl: COCN(C=O)CC1CC1, COCN(CC1CC1)C(=O)O + O, -341.0